# Reaction enthalpies from bond strengths (computed, isolated molecules, 298.15 K, bond dissociation enthalpies in kcal/mol, machine-learned potential, ±0.6 kcal/mol)

CCc1cc[nH]c1C + CCl -> C + CCc1c(Cl)c[nH]c1C
Broken: H-C in CCc1cc[nH]c1C 119.0, C-Cl in CCl 83.6
Formed: H-C in C 104.7, C-Cl in CCc1c(Cl)c[nH]c1C 102.6
ΔH = 202.6 - 207.3 = -4.7 kcal/mol

CCc1ccc(C(=O)OC2(CO)OCC(CO)CO2)cc1 + O -> CCc1ccc(C(=O)O)cc1 + OCC1COC(O)(CO)OC1
Broken: C-O in CCc1ccc(C(=O)OC2(CO)OCC(CO)CO2)cc1 100.6, O-H in O 118.6
Formed: C-O in CCc1ccc(C(=O)O)cc1 109.4, O-H in OCC1COC(O)(CO)OC1 114.4
ΔH = 219.2 - 223.8 = -4.6 kcal/mol